# Computed enthalpies of homolysis (gas phase, 298.15 K, some bonds left out, ±2 kJ/mol)

## CC(CCC(N)=O)ON=O

bond: radicals formed; enthalpy of homolysis (kJ/mol)
N-H: CC(CCC([NH])=O)ON=O + [H] (hydrogen atom); 471
C-H: [CH2]C(CCC(N)=O)ON=O + [H] (hydrogen atom); 432
C-H: CC([CH]CC(N)=O)ON=O + [H] (hydrogen atom); 424
C-N: CC(CC[C]=O)ON=O + [NH2] (amino radical); 417
C-H: CC(C[CH]C(N)=O)ON=O + [H] (hydrogen atom); 398
C-C: [CH3] (methyl radical) + NC(=O)CC[CH]ON=O; 374
C-C: [CH2]C(C)ON=O + [CH2]C(N)=O; 372
C-C: [CH2]CC(C)ON=O + N[C]=O; 371
C-O: C[CH]CCC(N)=O + [O]N=O; 264
N-O: CC([O])CCC(N)=O + [N]=O; 176

## CC(C)(S)CC=O

C-H: [CH2]C(C)(S)CC=O + [H] (hydrogen atom); 424
C-H: CC(C)(S)[CH]C=O + [H] (hydrogen atom); 384
C-H: CC(C)(S)C[C]=O + [H] (hydrogen atom); 370
S-H: CC(C)([S])CC=O + [H] (hydrogen atom); 368
C-C: [CH3] (methyl radical) + C[C](S)CC=O; 345
C-C: [CH2]C(C)(C)S + [CH]=O (formyl radical); 340
C-C: C[C](C)S + [CH2]C=O; 314
C-S: C[C](C)CC=O + [SH] (sulfanyl radical); 299

## CC(=O)c1cocc1F

C-F: CC(=O)c1[c]coc1 + [F] (fluorine atom); 529
C-H: CC(=O)c1co[c]c1F + [H] (hydrogen atom); 511
C-H: CC(=O)c1[c]occ1F + [H] (hydrogen atom); 505
C-C: C[C]=O (acetyl radical) + Fc1[c]coc1; 443
C-H: [CH2]C(=O)c1cocc1F + [H] (hydrogen atom); 402
C-C: [CH3] (methyl radical) + O=[C]c1cocc1F; 361

## CC(C)CC(=O)CCc1ccccc1

C-H: CC(C)CC(=O)CCc1cc[c]cc1 + [H] (hydrogen atom); 472
C-H: CC(C)CC(=O)CCc1c[c]ccc1 + [H] (hydrogen atom); 471
C-H: CC(C)CC(=O)CCc1[c]cccc1 + [H] (hydrogen atom); 470
C-C: [CH2]CC(=O)CC(C)C + [c]1ccccc1 (phenyl radical); 435
C-H: [CH2]C(C)CC(=O)CCc1ccccc1 + [H] (hydrogen atom); 426
C-H: C[C](C)CC(=O)CCc1ccccc1 + [H] (hydrogen atom); 404
C-H: CC(C)CC(=O)[CH]Cc1ccccc1 + [H] (hydrogen atom); 386
C-H: CC(C)[CH]C(=O)CCc1ccccc1 + [H] (hydrogen atom); 384
C-H: CC(C)CC(=O)C[CH]c1ccccc1 + [H] (hydrogen atom); 371
C-C: [CH3] (methyl radical) + C[CH]CC(=O)CCc1ccccc1; 367
C-C: CC(C)C[C]=O + [CH2]Cc1ccccc1; 356
C-C: [CH2]C(C)C + O=[C]CCc1ccccc1; 355
C-C: C[CH]C (isopropyl radical) + [CH2]C(=O)CCc1ccccc1; 348
C-C: [CH2]C(=O)CC(C)C + [CH2]c1ccccc1 (benzyl radical); 305

## C[Si](C)(C)NC(=O)NC(=O)O

N-Si: C[Si](C)C + [NH]C(=O)NC(=O)O; 508
N-H: C[Si](C)(C)NC(=O)[N]C(=O)O + [H] (hydrogen atom); 484
N-H: C[Si](C)(C)[N]C(=O)NC(=O)O + [H] (hydrogen atom); 475
C-N: C[Si](C)(C)[NH] + O=[C]NC(=O)O; 474
O-H: C[Si](C)(C)NC(=O)NC([O])=O + [H] (hydrogen atom); 472
C-O: C[Si](C)(C)NC(=O)N[C]=O + [OH] (hydroxyl radical); 462
C-N: C[Si](C)(C)NC([NH])=O + O=[C]O; 448
C-N: C[Si](C)(C)N[C]=O + [NH]C(=O)O; 442
C-H: [CH2][Si](C)(C)NC(=O)NC(=O)O + [H] (hydrogen atom); 426
C-Si: [CH3] (methyl radical) + C[Si](C)NC(=O)NC(=O)O; 396

## Cc1cccc2nc3c(c(S(N)(=O)=O)c12)CC(F)S3

C-H: Cc1cc[c]c2nc3c(c(S(N)(=O)=O)c12)CC(F)S3 + [H] (hydrogen atom); 483
C-H: Cc1c[c]cc2nc3c(c(S(N)(=O)=O)c12)CC(F)S3 + [H] (hydrogen atom); 473
C-H: Cc1[c]ccc2nc3c(c(S(N)(=O)=O)c12)CC(F)S3 + [H] (hydrogen atom); 470
C-F: Cc1cccc2nc3c(c(S(N)(=O)=O)c12)C[CH]S3 + [F] (fluorine atom); 445
N-H: Cc1cccc2nc3c(c(S([NH])(=O)=O)c12)CC(F)S3 + [H] (hydrogen atom); 442
C-H: Cc1cccc2nc3c(c(S(N)(=O)=O)c12)C[C](F)S3 + [H] (hydrogen atom); 409
C-C: [CH3] (methyl radical) + NS(=O)(=O)c1c2c(nc3ccc[c]c13)SC(F)C2; 387
C-H: Cc1cccc2nc3c(c(S(N)(=O)=O)c12)[CH]C(F)S3 + [H] (hydrogen atom); 364
C-H: [CH2]c1cccc2nc3c(c(S(N)(=O)=O)c12)CC(F)S3 + [H] (hydrogen atom); 354
N-S: Cc1cccc2nc3c(c([S](=O)=O)c12)CC(F)S3 + [NH2] (amino radical); 298
C-S: Cc1cccc2nc3c([c]c12)CC(F)S3 + N[S](=O)=O; 291

## C#CCCC(=O)OC(C)C

C-H: [C]#CCCC(=O)OC(C)C + [H] (hydrogen atom); 558
C-C: [C]#C + [CH2]CC(=O)OC(C)C; 523
C-H: C#CCCC(=O)OC([CH2])C + [H] (hydrogen atom); 431
C-O: C#CCC[C]=O + CC(C)[O]; 426
C-H: C#CCCC(=O)O[C](C)C + [H] (hydrogen atom); 416
C-H: C#CC[CH]C(=O)OC(C)C + [H] (hydrogen atom); 399
C-C: C#CC[CH2] + CC(C)O[C]=O; 392
C-O: C#CCCC([O])=O + C[CH]C (isopropyl radical); 384
C-C: C#CCCC(=O)O[CH]C + [CH3] (methyl radical); 376
C-H: C#C[CH]CC(=O)OC(C)C + [H] (hydrogen atom); 375
C-C: C#C[CH2] + [CH2]C(=O)OC(C)C; 315

## SCC=Cc1cccc(Br)c1

C-C: [CH]=CCS + Brc1c[c]ccc1; 490
C-H: SCC=Cc1cc[c]c(Br)c1 + [H] (hydrogen atom); 479
C-H: SCC=Cc1[c]c(Br)ccc1 + [H] (hydrogen atom); 474
C-H: SCC=Cc1[c]ccc(Br)c1 + [H] (hydrogen atom); 472
C-H: SCC=Cc1c[c]cc(Br)c1 + [H] (hydrogen atom); 472
C-H: SC[C]=Cc1cccc(Br)c1 + [H] (hydrogen atom); 459
C-H: SCC=[C]c1cccc(Br)c1 + [H] (hydrogen atom); 437
C-C: [CH2]S + [CH]=Cc1cccc(Br)c1; 399
S-H: [S]CC=Cc1cccc(Br)c1 + [H] (hydrogen atom); 367
C-Br: SCC=Cc1c[c]ccc1 + [Br] (bromine atom); 343
C-H: S[CH]C=Cc1cccc(Br)c1 + [H] (hydrogen atom); 329
C-S: [SH] (sulfanyl radical) + [CH2]C=Cc1cccc(Br)c1; 235